Enthalpies of isomers, computed (isolated molecules, 298.15 K, from a machine-learned potential, ±0.3 kcal/mol)

**C11H16BrClF3NO2**

| isomer | enthalpy above the lowest of these (kcal/mol) |
| --- | --- |
| C[C@@H](O[C@H]1CNC[C@@H]2C[C@@](Cl)(Br)[C@@H]2C1)OC(F)(F)F | 0.0 |
| C[C@@H](O[C@@H]1CNC[C@H]2C[C@@](Cl)(Br)[C@H]2C1)OC(F)(F)F | 0.4 |
| C[C@@H](O[C@@H]1CNC[C@@H]2C[C@](Cl)(Br)[C@H]2C1)OC(F)(F)F | 0.6 |
| C[C@@H](O[C@@H]1CNC[C@@H]2C[C@@](Cl)(Br)[C@H]2C1)OC(F)(F)F | 1.4 |

**C5H6N4S**

| isomer | enthalpy above the lowest of these (kcal/mol) |
| --- | --- |
| C(=N\C1CC1)/c1nnns1 | 0.0 |
| C(=N/C1CC1)/c1nnns1 | 5.6 |

**C15H30BNO2**

| isomer | enthalpy above the lowest of these (kcal/mol) |
| --- | --- |
| C[C@@H](C1CCCCC1)[C@]1(N(C)C)CC[C@@H](B(O)O)C1 | 0.0 |
| C[C@@H](C1CCCCC1)[C@]1(N(C)C)CC[C@H](B(O)O)C1 | 2.4 |
| C[C@@H](C1CCCCC1)[C@@]1(N(C)C)CC[C@@H](B(O)O)C1 | 4.9 |
| C[C@@H](C1CCCCC1)[C@@]1(N(C)C)CC[C@H](B(O)O)C1 | 7.1 |

**C9H15NO2Si**

| isomer | enthalpy above the lowest of these (kcal/mol) |
| --- | --- |
| C[Si](C)(C)[C@H]1C=C[C@@H]([N+](=O)[O-])C=C1 | 0.0 |
| C[Si](C)(C)[C@H]1C=C[C@H]([N+](=O)[O-])C=C1 | 0.3 |